Conformers, calculated (isolated molecules, atoms numbered as in the SMILES, hydrogens last, ±0.004 eV):

**O=C(N[C@@H]1C[C@@H]2CCC[C@H]2CS1)c1ccsn1**

| conformer | shape | energy above the lowest (eV) |
| --- | --- | --- |
| 1 | O1-C2-N3-C4 5°; C2-N3-C4-C5 -132°; O1-C2-C13-C14 1°; N3 on C4 equatorial; C7 on C6 equatorial; C9 on C10 equatorial | 0.000 |
| 2 | O1-C2-N3-C4 -6°; C2-N3-C4-C5 52°; O1-C2-C13-C14 -1°; N3 on C4 equatorial; C7 on C6 equatorial; C9 on C10 equatorial | 0.122 |
| 3 | O1-C2-N3-C4 6°; C2-N3-C4-C5 -75°; O1-C2-C13-C14 2° | 0.243 |
| 4 | O1-C2-N3-C4 -167°; C2-N3-C4-C5 -118°; O1-C2-C13-C14 25°; N3 on C4 equatorial; C7 on C6 equatorial; C9 on C10 equatorial | 0.253 |

**O=C(N[C@@H]1C[C@H]2CCC[C@@H]2CS1)c1ccsn1**

| conformer | shape | energy above the lowest (eV) |
| --- | --- | --- |
| 1 | O1-C2-N3-C4 5°; C2-N3-C4-C5 -77°; O1-C2-C13-C14 -1°; N3 on C4 axial; C7 on C6 equatorial; C9 on C10 equatorial | 0.000 |
| 2 | O1-C2-N3-C4 8°; C2-N3-C4-C5 -139°; O1-C2-C13-C14 3°; N3 on C4 axial; C7 on C6 equatorial; C9 on C10 equatorial | 0.015 |
| 3 | O1-C2-N3-C4 -6°; C2-N3-C4-C5 80°; O1-C2-C13-C14 -1°; N3 on C4 axial; C7 on C6 equatorial; C9 on C10 equatorial | 0.146 |
| 4 | O1-C2-N3-C4 174°; C2-N3-C4-C5 -71°; O1-C2-C13-C14 -11°; N3 on C4 axial; C7 on C6 equatorial; C9 on C10 equatorial | 0.280 |

**O=C(N[C@@H]1C[C@@H]2CCC[C@@H]2S1)c1ncnc2ccccc12**

| conformer | shape | energy above the lowest (eV) |
| --- | --- | --- |
| 1 | O1-C2-N3-C4 2°; C2-N3-C4-C5 -76°; O1-C2-C12-N13 175° | 0.000 |
| 2 | O1-C2-N3-C4 3°; C2-N3-C4-C5 -129°; O1-C2-C12-N13 178° | 0.019 |
| 3 | O1-C2-N3-C4 3°; C2-N3-C4-C5 -125°; O1-C2-C12-N13 -174° | 0.020 |

**O=C(N[C@@H]1C[C@@H]2CCC[C@H]2S1)c1ncnc2ccccc12**

| conformer | shape | energy above the lowest (eV) |
| --- | --- | --- |
| 1 | O1-C2-N3-C4 5°; C2-N3-C4-C5 -139°; O1-C2-C12-N13 -175° | 0.000 |
| 2 | O1-C2-N3-C4 3°; C2-N3-C4-C5 -113°; O1-C2-C12-N13 -178° | 0.003 |
| 3 | O1-C2-N3-C4 2°; C2-N3-C4-C5 -99°; O1-C2-C12-N13 178° | 0.005 |
| 4 | O1-C2-N3-C4 -7°; C2-N3-C4-C5 62°; O1-C2-C12-N13 171° | 0.031 |